**Vibrations, calculated (isolated molecules, harmonic)**

**Fc1nonc1F, C2F2N2O**

Frequencies (harmonic, cm-1): 273, 276, 409, 548, 603, 650, 712, 781, 874, 971, 1056, 1312, 1474, 1641, 1664
Zero-point energy: 79 kJ/mol
Entropy at 298.15 K (vibrations below 60 cm^-1 counted as 60): 300.4 J/(mol K)
Rotational constants (GHz): 3.794, 3.630, 1.855

**Fc1nsc(Br)n1, C2BrFN2S**

Frequencies (harmonic, cm-1): 180, 192, 300, 308, 495, 551, 606, 723, 734, 861, 998, 1080, 1358, 1460, 1562
Zero-point energy: 68 kJ/mol
Entropy at 298.15 K (vibrations below 60 cm^-1 counted as 60): 338.1 J/(mol K)
Rotational constants (GHz): 3.775, 0.837, 0.685

**Fc1nsc(C(F)(F)F)c1C(F)(F)F, C5F7NS**

Frequencies (harmonic, cm-1): 22, 68, 88, 125, 140, 163, 254, 276, 310, 332, 348, 387, 438, 513, 520, 562, 582, 589, 623, 649, 723, 755, 767, 890, 900, 1016, 1108, 1201, 1208, 1222, 1224, 1296, 1349, 1461, 1507, 1640
Zero-point energy: 151 kJ/mol
Entropy at 298.15 K (vibrations below 60 cm^-1 counted as 60): 454.6 J/(mol K)
Rotational constants (GHz): 0.817, 0.602, 0.394

**Fc1nsc(Oc2ccncc2)n1, C7H4FN3OS**

Frequencies (harmonic, cm-1): 20, 39, 91, 216, 230, 277, 303, 353, 391, 469, 522, 585, 602, 611, 640, 674, 732, 739, 808, 843, 852, 858, 873, 974, 1002, 1010, 1070, 1079, 1102, 1213, 1243, 1260, 1291, 1359, 1400, 1443, 1529, 1542, 1587, 1632, 1639, 3183, 3186, 3221, 3240
Zero-point energy: 287 kJ/mol
Entropy at 298.15 K (vibrations below 60 cm^-1 counted as 60): 420.3 J/(mol K)
Rotational constants (GHz): 1.734, 0.395, 0.339

**Fc1nsnc1Cl, C2ClFN2S**

Frequencies (harmonic, cm-1): 202, 216, 318, 421, 517, 538, 610, 725, 780, 832, 890, 1141, 1363, 1455, 1564
Zero-point energy: 69 kJ/mol
Entropy at 298.15 K (vibrations below 60 cm^-1 counted as 60): 326.4 J/(mol K)
Rotational constants (GHz): 3.261, 1.606, 1.076

**Fc1oc(C(F)F)nc1CCn1cnnn1, C7H6F3N5O**

Frequencies (harmonic, cm-1): 19, 24, 30, 43, 96, 108, 143, 171, 256, 262, 304, 351, 365, 447, 477, 553, 590, 633, 668, 677, 690, 732, 748, 756, 847, 864, 946, 970, 986, 991, 1036, 1046, 1112, 1119, 1130, 1150, 1182, 1196, 1243, 1285, 1288, 1334, 1347, 1380, 1384, 1398, 1405, 1446, 1465, 1484, 1498, 1530, 1637, 1737, 3060, 3090, 3119, 3130, 3150, 3287
Zero-point energy: 391 kJ/mol
Entropy at 298.15 K (vibrations below 60 cm^-1 counted as 60): 493.3 J/(mol K)
Rotational constants (GHz): 0.892, 0.323, 0.295